Geometry (calculated, isolated molecules, Å, at the energy minimum)

17
C5H7NO3S
C 1.781 0.237 -0.207
H 0.641 0.125 1.605
O 0.015 -2.468 0.043
O 1.760 0.068 -1.393
C -2.391 -1.698 -0.640
H 3.621 -0.003 -0.037
C 0.538 0.581 0.618
H -3.157 -0.964 -0.406
N -0.664 0.060 -0.024
H -0.547 0.106 -1.036
H 0.407 4.293 0.960
S -1.012 -1.512 0.486
C 0.444 3.236 0.868
H -2.023 -1.583 -1.658
O 2.880 0.189 0.552
C 0.475 2.037 0.768
H -2.767 -2.708 -0.499
SMILES: C#C[C@@H](N[S@@](C)=O)C(=O)O